## Proton affinities (calculated, gas phase, 298.15 K, ±0.5 kcal/mol)

### C#CCCC(N)S(C)=O

ion formed: atom; proton affinity (kcal/mol)
C#CCCC(N)S(C)=[OH+]: O; 220.7
C#CCCC([NH3+])S(C)=O: N; 218.9

### C=C(C)CC(N)C(=O)O

C=C(C)CC([NH3+])C(=O)O: N; 220.3

### C=CC(C)N

C=CC(C)[NH3+]: N; 219.9